Computed proton affinities of N#Cc1ncccc1CN (isolated molecules, 298.15 K, from a machine-learned potential, ±2 kJ/mol)

ion formed,atom,proton affinity (kJ/mol)
N#Cc1ncccc1C[NH3+],N,899
N#Cc1[nH+]cccc1CN,N,897
[NH+]#Cc1ncccc1CN,N,811